Bond strengths (calculated, gas phase, 298.15 K, some bonds left out, ±1.9 kJ/mol):

CC1CCN(F)C1

| bond | radicals formed | bond dissociation enthalpy (kJ/mol) |
| --- | --- | --- |
| C-C | methyl radical ([CH3]) + FN1C[CH]CC1 | 365 |
| F-N | CC1CC[N]C1 + fluorine atom ([F]) | 288 |
| C-H | [CH2]C1CCN(F)C1 + hydrogen atom ([H]) | 424 |
| C-H | C[C]1CCN(F)C1 + hydrogen atom ([H]) | 402 |
| C-H | CC1[CH]CN(F)C1 + hydrogen atom ([H]) | 410 |

Fc1nnn(C(F)F)n1

| bond | radicals formed | bond dissociation enthalpy (kJ/mol) |
| --- | --- | --- |
| C-F | fluorine atom ([F]) + FC(F)n1n[c]nn1 | 552 |
| C-N | FC1=N[N]N=N1 + F[CH]F | 408 |
| C-F | F[CH]n1nnc(F)n1 + fluorine atom ([F]) | 491 |
| C-H | F[C](F)n1nnc(F)n1 + hydrogen atom ([H]) | 448 |

CC(Br)C=O

| bond | radicals formed | bond dissociation enthalpy (kJ/mol) |
| --- | --- | --- |
| C-C | methyl radical ([CH3]) + O=C[CH]Br | 344 |
| C-Br | C[CH]C=O + bromine atom ([Br]) | 249 |
| C-C | C[CH]Br + formyl radical ([CH]=O) | 338 |
| C-H | [CH2]C(Br)C=O + hydrogen atom ([H]) | 418 |
| C-H | C[C](Br)C=O + hydrogen atom ([H]) | 363 |
| C-H | CC(Br)[C]=O + hydrogen atom ([H]) | 377 |

CC(N)(C#N)C(=O)O

| bond | radicals formed | bond dissociation enthalpy (kJ/mol) |
| --- | --- | --- |
| C-C | methyl radical ([CH3]) + N#C[C](N)C(=O)O | 270 |
| C-N | C[C](C#N)C(=O)O + amino radical ([NH2]) | 303 |
| C-C | C[C](N)C(=O)O + [C]#N | 391 |
| C-C | C[C](N)C#N + O=[C]O | 297 |
| C-O | CC(N)([C]=O)C#N + hydroxyl radical ([OH]) | 454 |
| C-H | [CH2]C(N)(C#N)C(=O)O + hydrogen atom ([H]) | 435 |
| N-H | CC([NH])(C#N)C(=O)O + hydrogen atom ([H]) | 432 |
| O-H | CC(N)(C#N)C([O])=O + hydrogen atom ([H]) | 462 |